**Calculated effects of one substituent (isolated molecules, 298.15 K, ±3 kJ/mol)**

Bond dissociation enthalpy

substituent,molecule,product,bond dissociation enthalpy (kJ/mol)
hydroxy,CC(=O)OCC(=O)C(O)O,[CH2]OC(C)=O + O=[C]C(O)O,355.2
methoxycarbonyl,COC(=O)C(O)C(=O)COC(C)=O,COC(=O)C(O)[C]=O + [CH2]OC(C)=O,356.1
carbamoyl,CC(=O)OCC(=O)C(O)C(N)=O,[CH2]OC(C)=O + NC(=O)C(O)[C]=O,361.2
hydroxymethyl,CC(=O)OCC(=O)C(O)CO,[CH2]OC(C)=O + O=[C]C(O)CO,361.3
ethyl,CCC(O)C(=O)COC(C)=O,CCC(O)[C]=O + [CH2]OC(C)=O,351.4
H,CC(=O)OCC(=O)CO,[CH2]OC(C)=O + O=[C]CO,350.6

Hydration of the carbonyl group with O

substituent,molecule,product,reaction enthalpy (kJ/mol)
cyclopropyl,[N-]=[N+]=NCC(=O)CC1CC1,[N-]=[N+]=NCC(O)(O)CC1CC1,-40.3
phenyl,[N-]=[N+]=NCC(=O)Cc1ccccc1,[N-]=[N+]=NCC(O)(O)Cc1ccccc1,-38.0
benzyl,[N-]=[N+]=NCC(=O)CCc1ccccc1,[N-]=[N+]=NCC(O)(O)CCc1ccccc1,-32.6
fluoro,[N-]=[N+]=NCC(=O)CF,[N-]=[N+]=NCC(O)(O)CF,-40.9
ethyl,CCCC(=O)CN=[N+]=[N-],CCCC(O)(O)CN=[N+]=[N-],-33.4
mercapto,[N-]=[N+]=NCC(=O)CS,[N-]=[N+]=NCC(O)(O)CS,-47.6
H,CC(=O)CN=[N+]=[N-],CC(O)(O)CN=[N+]=[N-],-36.6

Proton affinity

substituent,molecule,product,proton affinity (kJ/mol)
trifluoromethyl,O=CC(NC(=O)c1ccccc1)C(F)(F)F,O=CC(NC(=[OH+])c1ccccc1)C(F)(F)F,873.8
formyl,O=CC(C=O)NC(=O)c1ccccc1,O=CC(C=O)NC(=[OH+])c1ccccc1,887.2
mercapto,O=CC(S)NC(=O)c1ccccc1,O=CC(S)NC(=[OH+])c1ccccc1,892.5
bromo,O=CC(Br)NC(=O)c1ccccc1,O=CC(Br)NC(=[OH+])c1ccccc1,875.5
aminomethyl,NCC(C=O)NC(=O)c1ccccc1,NCC(C=O)NC(=[OH+])c1ccccc1,920.8
fluoro,O=CC(F)NC(=O)c1ccccc1,O=CC(F)NC(=[OH+])c1ccccc1,871.4
methoxy,COC(C=O)NC(=O)c1ccccc1,COC(C=O)NC(=[OH+])c1ccccc1,888.4
dimethylamino,CN(C)C(C=O)NC(=O)c1ccccc1,CN(C)C(C=O)NC(=[OH+])c1ccccc1,935.1
phenyl,O=CC(NC(=O)c1ccccc1)c1ccccc1,O=CC(NC(=[OH+])c1ccccc1)c1ccccc1,918.9
methoxycarbonyl,COC(=O)C(C=O)NC(=O)c1ccccc1,COC(=O)C(C=O)NC(=[OH+])c1ccccc1,911.5
methyl,CC(C=O)NC(=O)c1ccccc1,CC(C=O)NC(=[OH+])c1ccccc1,899.2
acetamido,CC(=O)NC(C=O)NC(=O)c1ccccc1,CC(=O)NC(C=O)NC(=[OH+])c1ccccc1,883.4